Computed isomers (gas phase, 298.15 K):

C10H13NO (±0.5 kcal/mol)

| isomer | relative enthalpy (kcal/mol) |
| --- | --- |
| CC#CC[C@](O)(C#N)C1CCC1 | 79.6 |
| C=C[C@H](CC#N)O/C=C/C(=C)C | 69.3 |
| C=C(/C=C/N(C)C)c1ccco1 | 64.4 |
| COCC/C=C/c1ccncc1 | 47.0 |
| CN(C)CC(=O)c1ccccc1 | 33.1 |
| C/C(=C\c1ccc(N)cc1)CO | 29.6 |
| NCC(=O)CCc1ccccc1 | 20.6 |
| CCc1cc(C)ccc1C(N)=O | 0.0 |

C8H14O4S (±0.2 kcal/mol)

| isomer | relative enthalpy (kcal/mol) |
| --- | --- |
| CS(=O)(=O)[C@H]1CCC[C@@H](C(=O)O)C1 | 0.9 |
| CS(=O)(=O)[C@H]1CCC[C@H](C(=O)O)C1 | 0.0 |

C9H8S (±0.5 kcal/mol)

| isomer | relative enthalpy (kcal/mol) |
| --- | --- |
| C#Cc1ccc(CC=C)s1 | 23.3 |
| C=CC#CCc1cccs1 | 23.1 |
| C#CCc1ccc(C=C)s1 | 22.4 |
| C=CCC#Cc1cccs1 | 21.8 |
| C#CC/C=C/c1cccs1 | 21.6 |
| SC1=C[C@H]1c1ccccc1 | 20.3 |
| C#Cc1cccc(SC)c1 | 5.7 |
| CC#Cc1ccc(S)cc1 | 0.0 |

C6H15N2OP (±0.5 kcal/mol)

| isomer | relative enthalpy (kcal/mol) |
| --- | --- |
| CN(C)C[C@H](N=O)P(C)C | 76.2 |
| CP(C)COC(=N)CCN | 22.6 |
| CP(C)CC(=N)OCCN | 18.8 |
| CP(C)CN(C=O)CCN | 13.1 |
| CCNC(=O)[C@H](N)P(C)C | 0.0 |

C10H15FN2O3SSi (±0.3 kcal/mol)

| isomer | relative enthalpy (kcal/mol) |
| --- | --- |
| C[Si](C)(C)[C@H]1C[C@@]1(F)COc1ncc([N+](=O)[O-])s1 | 1.1 |
| C[Si](C)(C)[C@H]1C[C@]1(F)COc1ncc([N+](=O)[O-])s1 | 0.0 |

C10H15NO2 (±0.6 kcal/mol)

| isomer | relative enthalpy (kcal/mol) |
| --- | --- |
| C#CCCC(=O)O[C@H](C=C)N(C)C | 57.7 |
| COC(CN)(OC)c1ccccc1 | 19.1 |
| Cc1ccc([C@H](O)[C@H](O)CN)cc1 | 0.3 |
| N[C@](O)(CCCO)c1ccccc1 | 0.0 |